Bond strengths, calculated (gas phase, 298.15 K, ±1.8 kJ/mol):

**NCCNCCN**

bond,radicals formed,bond dissociation enthalpy (kJ/mol)
C-N,[NH2] + [CH2]CNCCN,362.3
C-C,[CH2]N + [CH2]NCCN,313.8
C-N,[CH2]CN + [NH]CCN,349.5
N-H,[NH]CCNCCN + [H],416.8
C-H,N[CH]CNCCN + [H],386.6
C-H,NC[CH]NCCN + [H],380.2
N-H,NCC[N]CCN + [H],391.7

**NCCNCCO**

bond,radicals formed,bond dissociation enthalpy (kJ/mol)
C-N,[NH2] + [CH2]CNCCO,361.2
C-C,[CH2]N + [CH2]NCCO,316.4
C-N,[CH2]CN + [NH]CCO,350.8
C-N,[NH]CCN + [CH2]CO,352.8
C-C,[CH2]NCCN + [CH2]O,335.3
C-O,[CH2]CNCCN + [OH],401.7
N-H,[NH]CCNCCO + [H],413.9
C-H,N[CH]CNCCO + [H],393.6
C-H,NC[CH]NCCO + [H],379.4
N-H,NCC[N]CCO + [H],392.0
C-H,NCCN[CH]CO + [H],385.6
C-H,NCCNC[CH]O + [H],394.5
O-H,NCCNCC[O] + [H],445.9

**NCCNCCl**

bond,radicals formed,bond dissociation enthalpy (kJ/mol)
C-N,[NH2] + [CH2]CNCCl,359.1
C-C,[CH2]N + [CH2]NCCl,322.3
C-N,[CH2]CN + [NH]CCl,366.3
C-N,[NH]CCN + [CH2]Cl,357.3
C-Cl,[CH2]NCCN + [Cl],337.1
N-H,[NH]CCNCCl + [H],413.3
C-H,N[CH]CNCCl + [H],378.0
C-H,NC[CH]NCCl + [H],385.8
N-H,NCC[N]CCl + [H],412.5
C-H,NCCN[CH]Cl + [H],400.0

**NCCNCO**

bond,radicals formed,bond dissociation enthalpy (kJ/mol)
C-N,[NH2] + [CH2]CNCO,373.3
C-C,[CH2]N + [CH2]NCO,325.6
C-N,[CH2]CN + [NH]CO,364.9
C-N,[NH]CCN + [CH2]O,362.9
C-O,[CH2]NCCN + [OH],390.2
N-H,[NH]CCNCO + [H],424.1
C-H,N[CH]CNCO + [H],389.9
C-H,NC[CH]NCO + [H],394.1
N-H,NCC[N]CO + [H],410.2
C-H,NCCN[CH]O + [H],391.9
O-H,NCCNC[O] + [H],447.4

**NCCNCS**

bond,radicals formed,bond dissociation enthalpy (kJ/mol)
C-N,[NH2] + [CH2]CNCS,362.1
C-C,[CH2]N + [CH2]NCS,317.5
C-N,[CH2]CN + [NH]CS,355.3
C-N,[NH]CCN + [CH2]S,326.3
C-S,[CH2]NCCN + [SH],285.5
N-H,[NH]CCNCS + [H],420.4
C-H,N[CH]CNCS + [H],380.2
C-H,NC[CH]NCS + [H],387.6
N-H,NCC[N]CS + [H],403.7
C-H,NCCN[CH]S + [H],379.7
S-H,NCCNC[S] + [H],364.9

**NCNCC(N)=O**

bond,radicals formed,bond dissociation enthalpy (kJ/mol)
C-N,[NH2] + [CH2]NCC(N)=O,341.5
C-N,[CH2]N + [NH]CC(N)=O,324.9
C-N,[NH]CN + [CH2]C(N)=O,335.7
C-C,[CH2]NCN + N[C]=O,340.1
C-N,NCNC[C]=O + [NH2],414.6
N-H,[NH]CNCC(N)=O + [H],417.0
C-H,N[CH]NCC(N)=O + [H],381.9
N-H,NC[N]CC(N)=O + [H],391.0
C-H,NCN[CH]C(N)=O + [H],360.3
N-H,[NH]C(=O)CNCN + [H],479.1

**NCNCC=O**

bond,radicals formed,bond dissociation enthalpy (kJ/mol)
C-N,[NH2] + [CH2]NCC=O,339.3
C-N,[CH2]N + [NH]CC=O,330.1
C-N,[NH]CN + [CH2]C=O,315.7
C-C,[CH2]NCN + [CH]=O,319.8
N-H,[NH]CNCC=O + [H],425.5
C-H,N[CH]NCC=O + [H],384.3
N-H,NC[N]CC=O + [H],405.2
C-H,NCN[CH]C=O + [H],307.8
C-H,NCNC[C]=O + [H],370.9

**NCNCO**

bond,radicals formed,bond dissociation enthalpy (kJ/mol)
C-N,[NH2] + [CH2]NCO,337.9
C-N,[CH2]N + [NH]CO,332.0
C-N,[NH]CN + [CH2]O,352.2
C-O,[CH2]NCN + [OH],384.4
N-H,[NH]CNCO + [H],419.2
C-H,N[CH]NCO + [H],381.6
N-H,NC[N]CO + [H],409.5
C-H,NCN[CH]O + [H],396.5
O-H,NCNC[O] + [H],439.0